# Reaction enthalpies from bond strengths (computed, isolated molecules, 298.15 K, bond dissociation enthalpies in kJ/mol, from a machine-learned potential, ±2 kJ/mol)

CCOC(=O)C(N)C#N + OO -> NO + CCOC(=O)C(O)C#N: ΔH -88 kJ/mol
  broken: N-C in CCOC(=O)C(N)C#N 316, O-O in OO 210
  formed: N-O in NO 266, C-O in CCOC(=O)C(O)C#N 348